Vibrations (calculated, isolated molecules, harmonic)

N#CC/C(=C/CN)C1CC1, C8H12N2

Frequencies (harmonic, cm-1): 41, 51, 96, 98, 160, 205, 249, 260, 316, 359, 383, 405, 490, 567, 679, 709, 796, 833, 838, 869, 920, 930, 944, 965, 994, 1042, 1059, 1086, 1103, 1135, 1138, 1169, 1203, 1209, 1229, 1240, 1311, 1319, 1359, 1413, 1445, 1466, 1472, 1515, 1520, 1656, 1722, 2295, 3038, 3056, 3073, 3114, 3142, 3147, 3148, 3150, 3231, 3244, 3501, 3591
Zero-point energy: 5.127 eV
Entropy at 298.15 K (vibrations below 60 cm^-1 counted as 60): 431.2 J/(mol K)
Rotational constants (GHz): 1.898, 0.848, 0.652

N#CC/C(=C\CN)C1CC1, C8H12N2

Frequencies (harmonic, cm-1): 25, 66, 82, 108, 148, 198, 236, 267, 283, 363, 419, 427, 497, 582, 634, 754, 800, 831, 849, 881, 902, 931, 942, 961, 994, 1039, 1058, 1082, 1087, 1127, 1132, 1173, 1199, 1203, 1229, 1263, 1310, 1320, 1360, 1420, 1431, 1473, 1487, 1516, 1538, 1653, 1721, 2293, 3016, 3060, 3062, 3121, 3139, 3151, 3157, 3170, 3238, 3251, 3494, 3583
Zero-point energy: 5.129 eV
Entropy at 298.15 K (vibrations below 60 cm^-1 counted as 60): 431.4 J/(mol K)
Rotational constants (GHz): 1.553, 1.038, 0.705

N#CC/C(=C/F)C1CC1, C7H8FN

Frequencies (harmonic, cm-1): 55, 71, 128, 178, 219, 277, 315, 361, 380, 466, 553, 663, 763, 808, 831, 868, 911, 946, 957, 978, 1060, 1089, 1111, 1130, 1162, 1190, 1206, 1234, 1246, 1334, 1373, 1444, 1474, 1477, 1518, 1740, 2302, 3048, 3086, 3144, 3146, 3163, 3220, 3236, 3257
Zero-point energy: 3.665 eV
Entropy at 298.15 K (vibrations below 60 cm^-1 counted as 60): 393.6 J/(mol K)
Rotational constants (GHz): 2.662, 1.089, 0.814

N#CC/C(=C\O)C1CC1, C7H9NO

Frequencies (harmonic, cm-1): 38, 75, 117, 177, 202, 235, 266, 358, 380, 408, 476, 567, 635, 758, 800, 839, 877, 913, 928, 954, 971, 1053, 1075, 1084, 1142, 1168, 1190, 1205, 1233, 1242, 1315, 1322, 1392, 1433, 1470, 1472, 1516, 1759, 2295, 3053, 3126, 3144, 3146, 3154, 3191, 3234, 3246, 3883
Zero-point energy: 4.000 eV
Entropy at 298.15 K (vibrations below 60 cm^-1 counted as 60): 401.3 J/(mol K)
Rotational constants (GHz): 1.757, 1.396, 0.869

N#CC/C(=C/[SiH3])C1CC1, C7H11NSi

Frequencies (harmonic, cm-1): 58, 74, 117, 144, 160, 170, 223, 268, 333, 358, 443, 514, 593, 616, 665, 753, 799, 827, 842, 874, 913, 948, 954, 964, 969, 975, 981, 1059, 1083, 1097, 1130, 1143, 1206, 1226, 1240, 1293, 1356, 1425, 1464, 1472, 1514, 1668, 2240, 2258, 2261, 2301, 3045, 3084, 3126, 3137, 3143, 3152, 3232, 3246
Zero-point energy: 4.286 eV
Entropy at 298.15 K (vibrations below 60 cm^-1 counted as 60): 422.7 J/(mol K)
Rotational constants (GHz): 1.642, 1.006, 0.654

N#CC/C(=C\[SiH3])C1CC1, C7H11NSi

Frequencies (harmonic, cm-1): 31, 45, 60, 108, 154, 174, 249, 263, 359, 380, 449, 482, 592, 652, 669, 759, 786, 812, 838, 874, 925, 934, 952, 960, 962, 975, 988, 1052, 1078, 1089, 1138, 1166, 1204, 1234, 1248, 1296, 1332, 1425, 1471, 1472, 1516, 1674, 2254, 2256, 2258, 2295, 3056, 3119, 3132, 3144, 3151, 3155, 3234, 3247
Zero-point energy: 4.285 eV
Entropy at 298.15 K (vibrations below 60 cm^-1 counted as 60): 431.4 J/(mol K)
Rotational constants (GHz): 1.367, 1.059, 0.658